## Conformers (calculated, gas phase, atoms numbered as in the SMILES, hydrogens last, machine-learned potential, ±0.004 eV)

### N#Cc1ccc(CN)[nH]1

conformer,shape,energy above the lowest (eV)
1,C5-C6-C7-N8 150°; C6-C7-N8-H14 168°,0.000
2,C5-C6-C7-N8 97°; C6-C7-N8-H14 -56°,0.115
3,C5-C6-C7-N8 25°; C6-C7-N8-H14 66°,0.123

### CONC(=S)NC(F)F

conformer,shape,energy above the lowest (eV)
1,C1-O2-N3-C4 -121°; O2-N3-C4-S5 -163°; N3-C4-N6-C7 179°; C4-N6-C7-F8 102°,0.000
2,C1-O2-N3-C4 -82°; O2-N3-C4-S5 161°; N3-C4-N6-C7 -178°; C4-N6-C7-F8 132°,0.048
3,C1-O2-N3-C4 -139°; O2-N3-C4-S5 -154°; N3-C4-N6-C7 12°; C4-N6-C7-F8 173°,0.210
4,C1-O2-N3-C4 -100°; O2-N3-C4-S5 17°; N3-C4-N6-C7 -169°; C4-N6-C7-F8 -156°,0.248
5,C1-O2-N3-C4 128°; O2-N3-C4-S5 160°; N3-C4-N6-C7 -179°; C4-N6-C7-F8 61°,0.251